Bond lengths and angles (computed, gas phase, atoms numbered as in the SMILES, hydrogens last)

**CO[C@@H]1C[C@@H]2CCCC[C@H]2CC[C@@H]1COc1nccc(C(F)F)n1**

{"bond": "C1-O2", "length_angstrom": 1.410}
{"bond": "O2-C3", "length_angstrom": 1.422}
{"bond": "C3-C4", "length_angstrom": 1.529}
{"bond": "C4-C5", "length_angstrom": 1.535}
{"bond": "C5-C6", "length_angstrom": 1.533}
{"bond": "C6-C7", "length_angstrom": 1.521}
{"bond": "C7-C8", "length_angstrom": 1.521}
{"bond": "C8-C9", "length_angstrom": 1.521}
{"bond": "C9-C10", "length_angstrom": 1.531}
{"bond": "C10-C11", "length_angstrom": 1.531}
{"bond": "C11-C12", "length_angstrom": 1.526}
{"bond": "C12-C13", "length_angstrom": 1.530}
{"bond": "C13-C14", "length_angstrom": 1.519}
{"bond": "C14-O15", "length_angstrom": 1.439}
{"bond": "O15-C16", "length_angstrom": 1.328}
{"bond": "C16:N17", "length_angstrom": 1.340}
{"bond": "N17:C18", "length_angstrom": 1.325}
{"bond": "C18:C19", "length_angstrom": 1.394}
{"bond": "C19:C20", "length_angstrom": 1.379}
{"bond": "C20-C21", "length_angstrom": 1.505}
{"bond": "C21-F22", "length_angstrom": 1.358}
{"bond": "C21-F23", "length_angstrom": 1.354}
{"bond": "C20:N24", "length_angstrom": 1.335}
{"bond": "C13-C3", "length_angstrom": 1.523}
{"bond": "N24:C16", "length_angstrom": 1.330}
{"bond": "C10-C5", "length_angstrom": 1.540}

{"angle": "C1-O2-C3", "value_degrees": 113.1}
{"angle": "O2-C3-C4", "value_degrees": 109.9}
{"angle": "O2-C3-C13", "value_degrees": 107.5}
{"angle": "C4-C3-C13", "value_degrees": 113.7}
{"angle": "C3-C4-C5", "value_degrees": 117.5}
{"angle": "C4-C5-C6", "value_degrees": 108.1}
{"angle": "C4-C5-C10", "value_degrees": 112.0}
{"angle": "C6-C5-C10", "value_degrees": 110.2}
{"angle": "C5-C6-C7", "value_degrees": 113.7}
{"angle": "C6-C7-C8", "value_degrees": 110.2}
{"angle": "C7-C8-C9", "value_degrees": 109.9}
{"angle": "C8-C9-C10", "value_degrees": 113.3}
{"angle": "C9-C10-C11", "value_degrees": 107.6}
{"angle": "C9-C10-C5", "value_degrees": 111.4}

**CC[C@@H]1C=C1C1CC1**

{"bond": "C1-C2", "length_angstrom": 1.520}
{"bond": "C2-C3", "length_angstrom": 1.520}
{"bond": "C3-C4", "length_angstrom": 1.506}
{"bond": "C4=C5", "length_angstrom": 1.298}
{"bond": "C5-C6", "length_angstrom": 1.451}
{"bond": "C6-C7", "length_angstrom": 1.513}
{"bond": "C7-C8", "length_angstrom": 1.493}
{"bond": "C5-C3", "length_angstrom": 1.504}
{"bond": "C8-C6", "length_angstrom": 1.512}

{"angle": "C1-C2-C3", "value_degrees": 113.9}
{"angle": "C2-C3-C4", "value_degrees": 122.2}
{"angle": "C2-C3-C5", "value_degrees": 122.1}
{"angle": "C4-C3-C5", "value_degrees": 51.1}
{"angle": "C3-C4-C5", "value_degrees": 64.3}
{"angle": "C4-C5-C6", "value_degrees": 152.5}
{"angle": "C4-C5-C3", "value_degrees": 64.6}
{"angle": "C6-C5-C3", "value_degrees": 143.0}
{"angle": "C5-C6-C7", "value_degrees": 117.8}
{"angle": "C5-C6-C8", "value_degrees": 118.0}
{"angle": "C7-C6-C8", "value_degrees": 59.2}
{"angle": "C6-C7-C8", "value_degrees": 60.4}
{"angle": "C7-C8-C6", "value_degrees": 60.4}

**COC(=O)c1ccc2ccc([N+](=O)[O-])nc2c1**

{"bond": "C1-O2", "length_angstrom": 1.433}
{"bond": "O2-C3", "length_angstrom": 1.337}
{"bond": "C3=O4", "length_angstrom": 1.206}
{"bond": "C3-C5", "length_angstrom": 1.489}
{"bond": "C5:C6", "length_angstrom": 1.417}
{"bond": "C6:C7", "length_angstrom": 1.368}
{"bond": "C7:C8", "length_angstrom": 1.416}
{"bond": "C8:C9", "length_angstrom": 1.414}
{"bond": "C9:C10", "length_angstrom": 1.368}
{"bond": "C10:C11", "length_angstrom": 1.409}
{"bond": "C11-N12", "length_angstrom": 1.493}
{"bond": "N12=O13", "length_angstrom": 1.225}
{"bond": "N12-O14", "length_angstrom": 1.212}
{"bond": "C11:N15", "length_angstrom": 1.293}
{"bond": "N15:C16", "length_angstrom": 1.362}
{"bond": "C16:C17", "length_angstrom": 1.414}
{"bond": "C17:C5", "length_angstrom": 1.373}
{"bond": "C16:C8", "length_angstrom": 1.417}

{"angle": "C1-O2-C3", "value_degrees": 114.3}
{"angle": "O2-C3-O4", "value_degrees": 123.8}
{"angle": "O2-C3-C5", "value_degrees": 112.5}
{"angle": "O4-C3-C5", "value_degrees": 123.7}
{"angle": "C3-C5-C6", "value_degrees": 117.3}
{"angle": "C3-C5-C17", "value_degrees": 122.0}
{"angle": "C6-C5-C17", "value_degrees": 120.7}
{"angle": "C5-C6-C7", "value_degrees": 120.4}
{"angle": "C6-C7-C8", "value_degrees": 120.2}
{"angle": "C7-C8-C9", "value_degrees": 123.0}
{"angle": "C7-C8-C16", "value_degrees": 119.2}
{"angle": "C9-C8-C16", "value_degrees": 117.8}
{"angle": "C8-C9-C10", "value_degrees": 119.7}
{"angle": "C9-C10-C11", "value_degrees": 116.6}